Relaxed molecules, calculated positions (Å). Atoms in the order of the SMILES, hydrogens last

## CC(C)[C@@H](F)CCCl

Bonds of each atom but hydrogen, with their lengths:
C1: C2 1.524, H9 1.087, H10 1.089, H11 1.092
C2: C1 1.524, C3 1.524, C4 1.519, H12 1.094
C3: C2 1.524, H13 1.090, H14 1.092, H15 1.087
C4: C2 1.519, F5 1.401, C6 1.513, H16 1.094
F5: C4 1.401
C6: C4 1.513, C7 1.514, H17 1.090, H18 1.093
C7: C6 1.514, Cl8 1.791, H19 1.085, H20 1.085
Cl8: C7 1.791

C4 [C@@H]: H16, F5, C6 clockwise seen from C2

{"atoms": ["C", "C", "C", "C", "F", "C", "C", "Cl", "H", "H", "H", "H", "H", "H", "H", "H", "H", "H", "H", "H"],
 "positions": [[1.657, 0.658, -0.833], [1.09, -0.334, 0.176], [1.641, -1.731, -0.086], [-0.428, -0.352, 0.126], [-0.89, -1.301, 1.048], [-1.089, 0.963, 0.477], [-2.601, 0.882, 0.493], [-3.253, 0.596, -1.15], [1.392, 1.687, -0.602], [2.744, 0.592, -0.848], [1.298, 0.432, -1.839], [1.377, -0.023, 1.185], [2.728, -1.731, -0.012], [1.375, -2.058, -1.093], [1.245, -2.455, 0.621], [-0.763, -0.694, -0.858], [-0.777, 1.732, -0.229], [-0.754, 1.264, 1.473], [-2.948, 0.062, 1.113], [-3.042, 1.812, 0.837]]}

## CC(=O)CC(=O)c1ccc(C(F)(F)F)cc1

Bonds of each atom but hydrogen, with their lengths:
C1: C2 1.501, H17 1.086, H18 1.089, H19 1.091
C2: C1 1.501, O3 1.210, C4 1.526
O3: C2 1.210
C4: C2 1.526, C5 1.520, H20 1.088, H21 1.086
C5: C4 1.520, O6 1.215, C7 1.492
O6: C5 1.215
C7: C5 1.492, C8 1.398, C16 1.394
C8: C7 1.398, C9 1.382, H22 1.081
C9: C8 1.382, C10 1.395, H23 1.082
C10: C9 1.395, C11 1.502, C15 1.386
C11: C10 1.502, F12 1.339, F13 1.334, F14 1.339
F12: C11 1.339
F13: C11 1.334
F14: C11 1.339
C15: C10 1.386, C16 1.391, H24 1.079
C16: C7 1.394, C15 1.391, H25 1.080

{"atoms": ["C", "C", "O", "C", "C", "O", "C", "C", "C", "C", "C", "F", "F", "F", "C", "C", "H", "H", "H", "H", "H", "H", "H", "H", "H"],
 "positions": [[1.448, -3.169, 2.084], [0.772, -2.812, 0.792], [1.314, -2.908, -0.286], [-0.661, -2.3, 0.906], [-0.655, -0.851, 1.366], [-0.746, -0.587, 2.548], [-0.508, 0.229, 0.347], [-0.73, 1.548, 0.754], [-0.606, 2.585, -0.151], [-0.244, 2.307, -1.469], [-0.094, 3.456, -2.425], [-1.165, 4.259, -2.394], [0.066, 3.05, -3.686], [0.966, 4.213, -2.114], [-0.005, 1.005, -1.88], [-0.146, -0.039, -0.972], [2.509, -3.328, 1.918], [1.282, -2.389, 2.826], [0.998, -4.083, 2.475], [-1.189, -2.863, 1.673], [-1.149, -2.415, -0.057], [-1.004, 1.734, 1.783], [-0.791, 3.606, 0.154], [0.284, 0.803, -2.9], [0.057, -1.051, -1.291]]}

## C=C[C@@H](N/C=C/Cc1ccccc1)[N+](=O)[O-]

Bonds of each atom but hydrogen, with their lengths:
C1: C2 1.329, H17 1.080, H18 1.080
C2: C1 1.329, C3 1.499, H19 1.082
C3: C2 1.499, N4 1.399, N14 1.559, H20 1.088
N4: C3 1.399, C5 1.403, H21 1.008
C5: N4 1.403, C6 1.336, H22 1.082
C6: C5 1.336, C7 1.499, H23 1.084
C7: C6 1.499, C8 1.514, H24 1.092, H25 1.092
C8: C7 1.514, C9 1.395, C13 1.394
C9: C8 1.395, C10 1.391, H26 1.083
C10: C9 1.391, C11 1.390, H27 1.080
C11: C10 1.390, C12 1.391, H28 1.080
C12: C11 1.391, C13 1.391, H29 1.080
C13: C8 1.394, C12 1.391, H30 1.083
N14: C3 1.559, O15 1.219, O16 1.217
O15: N14 1.219
O16: N14 1.217

C3 [C@@H]: H20, N4, N14 clockwise seen from C2
C5=C6 E: N4 and C7 on opposite sides

{"atoms": ["C", "C", "C", "N", "C", "C", "C", "C", "C", "C", "C", "C", "C", "N", "O", "O", "H", "H", "H", "H", "H", "H", "H", "H", "H", "H", "H", "H", "H", "H"],
 "positions": [[-0.32, 4.707, 2.028], [-0.688, 3.463, 2.318], [-0.615, 2.322, 1.349], [0.185, 2.569, 0.228], [0.282, 1.586, -0.769], [-0.476, 0.493, -0.889], [-0.298, -0.488, -2.008], [0.049, -1.878, -1.518], [0.899, -2.063, -0.428], [1.229, -3.344, 0.003], [0.712, -4.458, -0.649], [-0.138, -4.283, -1.736], [-0.467, -3.001, -2.163], [-0.095, 1.108, 2.178], [-0.935, 0.49, 2.81], [1.101, 0.885, 2.165], [0.05, 4.978, 1.05], [-0.406, 5.489, 2.768], [-1.088, 3.212, 3.291], [-1.61, 1.989, 1.06], [1.071, 2.99, 0.459], [1.052, 1.797, -1.499], [-1.23, 0.248, -0.15], [0.487, -0.129, -2.677], [-1.21, -0.551, -2.605], [1.296, -1.201, 0.093], [1.883, -3.47, 0.853], [0.964, -5.452, -0.31], [-0.549, -5.142, -2.246], [-1.135, -2.869, -3.005]]}

## O[C@@H]1CC[C@H]([C@@H]2CO2)C1

Bonds of each atom but hydrogen, with their lengths:
O1: C2 1.428, H10 0.959
C2: O1 1.428, C3 1.521, C9 1.520, H11 1.094
C3: C2 1.521, C4 1.533, H12 1.090, H13 1.092
C4: C3 1.533, C5 1.549, H14 1.090, H15 1.088
C5: C4 1.549, C6 1.500, C9 1.547, H16 1.089
C6: C5 1.500, C7 1.460, O8 1.430, H17 1.086
C7: C6 1.460, O8 1.432, H18 1.082, H19 1.084
O8: C6 1.430, C7 1.432
C9: C2 1.520, C5 1.547, H20 1.089, H21 1.089

C5 [C@H]: H16, C6, C9 anticlockwise seen from C4

{"atoms": ["O", "C", "C", "C", "C", "C", "C", "O", "C", "H", "H", "H", "H", "H", "H", "H", "H", "H", "H", "H", "H"],
 "positions": [[-1.836, 1.264, -0.01], [-1.773, -0.095, 0.423], [-1.039, -0.217, 1.75], [0.423, 0.055, 1.377], [0.583, -0.469, -0.072], [1.223, 0.554, -0.963], [2.127, 0.17, -2.043], [2.637, 0.715, -0.821], [-0.849, -0.815, -0.545], [-2.293, 1.771, 0.663], [-2.777, -0.528, 0.445], [-1.426, 0.462, 2.51], [-1.158, -1.236, 2.124], [0.622, 1.126, 1.399], [1.123, -0.418, 2.062], [1.214, -1.357, -0.089], [0.679, 1.489, -1.056], [2.24, 0.809, -2.909], [2.345, -0.881, -2.196], [-1.041, -0.51, -1.573], [-1.024, -1.887, -0.473]]}

## O=C[C@@H](/C=C/c1cccs1)[N+](=O)[O-]

Bonds of each atom but hydrogen, with their lengths:
O1: C2 1.201
C2: O1 1.201, C3 1.527, H14 1.101
C3: C2 1.527, C4 1.493, N11 1.504, H15 1.084
C4: C3 1.493, C5 1.338, H16 1.083
C5: C4 1.338, C6 1.449, H17 1.084
C6: C5 1.449, C7 1.373, S10 1.724
C7: C6 1.373, C8 1.418, H18 1.081
C8: C7 1.418, C9 1.367, H19 1.078
C9: C8 1.367, S10 1.711, H20 1.075
S10: C6 1.724, C9 1.711
N11: C3 1.504, O12 1.223, O13 1.216
O12: N11 1.223
O13: N11 1.216

C3 [C@@H]: H15, C4, N11 clockwise seen from C2
C4=C5 E: C3 and C6 on opposite sides

{"atoms": ["O", "C", "C", "C", "C", "C", "C", "C", "C", "S", "N", "O", "O", "H", "H", "H", "H", "H", "H", "H"],
 "positions": [[0.213, -2.532, 2.916], [-0.531, -2.524, 1.973], [-1.237, -1.246, 1.526], [-0.566, -0.691, 0.313], [0.08, 0.481, 0.339], [0.798, 1.073, -0.772], [1.493, 2.257, -0.748], [2.1, 2.57, -1.991], [1.854, 1.618, -2.94], [0.89, 0.342, -2.331], [-2.662, -1.597, 1.195], [-2.824, -2.433, 0.317], [-3.542, -1.044, 1.827], [-0.724, -3.414, 1.354], [-1.269, -0.539, 2.347], [-0.6, -1.305, -0.579], [0.092, 1.06, 1.255], [1.563, 2.875, 0.136], [2.689, 3.454, -2.176], [2.185, 1.598, -3.963]]}

## C=CCC/C(O)=C\c1ccc(Cl)cc1

Bonds of each atom but hydrogen, with their lengths:
C1: C2 1.332, H15 1.080, H16 1.082
C2: C1 1.332, C3 1.495, H17 1.086
C3: C2 1.495, C4 1.536, H18 1.091, H19 1.091
C4: C3 1.536, C5 1.494, H20 1.087, H21 1.093
C5: C4 1.494, O6 1.370, C7 1.342
O6: C5 1.370, H22 0.960
C7: C5 1.342, C8 1.469, H23 1.088
C8: C7 1.469, C9 1.398, C14 1.399
C9: C8 1.398, C10 1.390, H24 1.082
C10: C9 1.390, C11 1.388, H25 1.080
C11: C10 1.388, Cl12 1.732, C13 1.388
Cl12: C11 1.732
C13: C11 1.388, C14 1.387, H26 1.079
C14: C8 1.399, C13 1.387, H27 1.082

C5=C7 E: O6 and C8 on opposite sides

{"atoms": ["C", "C", "C", "C", "C", "O", "C", "C", "C", "C", "C", "Cl", "C", "C", "H", "H", "H", "H", "H", "H", "H", "H", "H", "H", "H", "H", "H"],
 "positions": [[-1.886, 2.331, 1.782], [-1.472, 2.225, 0.52], [-0.193, 2.796, -0.004], [0.778, 1.727, -0.527], [0.205, 0.904, -1.634], [-0.1, 1.7, -2.706], [0.031, -0.426, -1.669], [0.311, -1.391, -0.597], [-0.039, -1.174, 0.739], [0.243, -2.119, 1.719], [0.866, -3.306, 1.361], [1.215, -4.489, 2.577], [1.199, -3.564, 0.038], [0.917, -2.608, -0.927], [-2.824, 1.903, 2.105], [-1.298, 2.857, 2.522], [-2.09, 1.689, -0.195], [0.303, 3.366, 0.783], [-0.413, 3.487, -0.819], [1.104, 1.077, 0.281], [1.662, 2.23, -0.926], [-0.479, 1.155, -3.4], [-0.305, -0.856, -2.61], [-0.559, -0.268, 1.02], [-0.03, -1.945, 2.749], [1.674, -4.497, -0.225], [1.181, -2.804, -1.958]]}

## CC(=O)O[C@@H](CN)[C@H]1CO1

Bonds of each atom but hydrogen, with their lengths:
C1: C2 1.499, H11 1.088, H12 1.088, H13 1.083
C2: C1 1.499, O3 1.204, O4 1.349
O3: C2 1.204
O4: C2 1.349, C5 1.444
C5: O4 1.444, C6 1.514, C8 1.502, H14 1.090
C6: C5 1.514, N7 1.458, H15 1.091, H16 1.095
N7: C6 1.458, H17 1.008, H18 1.011
C8: C5 1.502, C9 1.460, O10 1.428, H19 1.083
C9: C8 1.460, O10 1.434, H20 1.083, H21 1.082
O10: C8 1.428, C9 1.434

C5 [C@@H]: H14, C6, C8 clockwise seen from O4

{"atoms": ["C", "C", "O", "O", "C", "C", "N", "C", "C", "O", "H", "H", "H", "H", "H", "H", "H", "H", "H", "H", "H"],
 "positions": [[-1.123, 1.947, 2.1], [-0.811, 0.588, 1.55], [-0.825, -0.438, 2.18], [-0.513, 0.662, 0.236], [-0.177, -0.58, -0.42], [-0.599, -0.426, -1.866], [0.088, 0.703, -2.482], [1.296, -0.837, -0.281], [1.799, -1.699, 0.784], [1.666, -2.188, -0.558], [-1.952, 2.386, 1.548], [-0.261, 2.599, 1.973], [-1.375, 1.861, 3.15], [-0.727, -1.394, 0.052], [-0.306, -1.339, -2.386], [-1.691, -0.354, -1.901], [-0.085, 0.722, -3.475], [-0.265, 1.57, -2.1], [1.944, -0.09, -0.722], [2.822, -1.582, 1.119], [1.097, -2.113, 1.495]]}

## C=CCC(=C)CO/C=C\CN

Bonds of each atom but hydrogen, with their lengths:
C1: C2 1.332, H12 1.080, H13 1.082
C2: C1 1.332, C3 1.502, H14 1.085
C3: C2 1.502, C4 1.507, H15 1.090, H16 1.093
C4: C3 1.507, C5 1.333, C6 1.497
C5: C4 1.333, H17 1.081, H18 1.082
C6: C4 1.497, O7 1.424, H19 1.094, H20 1.095
O7: C6 1.424, C8 1.363
C8: O7 1.363, C9 1.334, H21 1.086
C9: C8 1.334, C10 1.498, H22 1.083
C10: C9 1.498, N11 1.468, H23 1.087, H24 1.091
N11: C10 1.468, H25 1.013, H26 1.012

C8=C9 Z: O7 and C10 on the same side

{"atoms": ["C", "C", "C", "C", "C", "C", "O", "C", "C", "C", "N", "H", "H", "H", "H", "H", "H", "H", "H", "H", "H", "H", "H", "H", "H", "H"],
 "positions": [[0.882, -1.994, 1.029], [-0.383, -2.196, 0.663], [-1.506, -1.24, 0.95], [-2.138, -0.703, -0.308], [-3.427, -0.875, -0.602], [-1.221, 0.011, -1.251], [-0.506, 1.001, -0.518], [0.456, 1.63, -1.25], [1.568, 2.108, -0.69], [1.934, 1.915, 0.75], [3.121, 1.078, 0.963], [1.654, -2.716, 0.805], [1.173, -1.106, 1.575], [-0.645, -3.096, 0.117], [-1.119, -0.408, 1.539], [-2.277, -1.74, 1.541], [-4.079, -1.434, 0.054], [-3.858, -0.464, -1.505], [-1.785, 0.476, -2.065], [-0.503, -0.697, -1.679], [0.24, 1.742, -2.308], [2.258, 2.639, -1.334], [1.098, 1.459, 1.275], [2.122, 2.878, 1.226], [3.935, 1.526, 0.559], [3.004, 0.206, 0.463]]}